Bond dissociation enthalpies (calculated, gas phase, 298.15 K, some bonds left out, machine-learned potential, ±0.5 kcal/mol):

**NCc1c(Cl)cncc1COc1ccc2ccccc2c1**

bond: radicals formed, bond dissociation enthalpy (kcal/mol)
C-O: [CH2]c1cncc(Cl)c1CN + [O]c1ccc2ccccc2c1, 53.8
C-N: [NH2] (amino radical) + [CH2]c1c(Cl)cncc1COc1ccc2ccccc2c1, 74.9
C-H: N[CH]c1c(Cl)cncc1COc1ccc2ccccc2c1 + [H] (hydrogen atom), 80.4
C-H: NCc1c(Cl)cncc1[CH]Oc1ccc2ccccc2c1 + [H] (hydrogen atom), 87.5
C-Cl: NCc1[c]cncc1COc1ccc2ccccc2c1 + [Cl] (chlorine atom), 96.7
C-C: [CH2]N + Clc1[c]c(COc2ccc3ccccc3c2)cnc1, 98.6
C-C: NCc1[c]cncc1Cl + [CH2]Oc1ccc2ccccc2c1, 101.1
N-H: [NH]Cc1c(Cl)cncc1COc1ccc2ccccc2c1 + [H] (hydrogen atom), 102.4
C-O: NCc1c(Cl)cncc1C[O] + [c]1ccc2ccccc2c1, 104.9
C-H: NCc1c(COc2ccc3ccccc3c2)[c]ncc1Cl + [H] (hydrogen atom), 107.9
C-H: NCc1c(Cl)[c]ncc1COc1ccc2ccccc2c1 + [H] (hydrogen atom), 108.5
C-H: NCc1c(Cl)cncc1COc1ccc2cc[c]cc2c1 + [H] (hydrogen atom), 112.8
C-H: NCc1c(Cl)cncc1COc1ccc2c[c]ccc2c1 + [H] (hydrogen atom), 113.0
C-H: NCc1c(Cl)cncc1COc1ccc2ccc[c]c2c1 + [H] (hydrogen atom), 113.1
C-H: NCc1c(Cl)cncc1COc1ccc2[c]cccc2c1 + [H] (hydrogen atom), 113.1
C-H: NCc1c(Cl)cncc1COc1[c]c2ccccc2cc1 + [H] (hydrogen atom), 113.2
C-H: NCc1c(Cl)cncc1COc1c[c]c2ccccc2c1 + [H] (hydrogen atom), 113.3
C-H: NCc1c(Cl)cncc1COc1[c]cc2ccccc2c1 + [H] (hydrogen atom), 114.6

**Fc1cccc(F)c1C(F)(F)F**

C-C: Fc1[c]c(F)ccc1 + F[C](F)F, 108.4
C-H: Fc1c[c]cc(F)c1C(F)(F)F + [H] (hydrogen atom), 113.7
C-H: Fc1[c]ccc(F)c1C(F)(F)F + [H] (hydrogen atom), 116.6
C-F: F[C](F)c1c(F)cccc1F + [F] (fluorine atom), 118.9
C-F: [F] (fluorine atom) + Fc1ccc[c]c1C(F)(F)F, 123.0

**COP(=O)(OC)OCC(F)(F)F**

C-O: COP([O])(=O)OC + [CH2]C(F)(F)F, 90.7
C-O: [CH3] (methyl radical) + COP([O])(=O)OCC(F)(F)F, 91.6
C-C: [CH2]OP(=O)(OC)OC + F[C](F)F, 97.4
C-H: COP(=O)(OC)O[CH]C(F)(F)F + [H] (hydrogen atom), 100.1
C-H: [CH2]OP(=O)(OC)OCC(F)(F)F + [H] (hydrogen atom), 100.6
O-P: CO[P](=O)OC + [O]CC(F)(F)F, 113.0
O-P: C[O] (methoxy radical) + CO[P](=O)OCC(F)(F)F, 113.4
C-F: COP(=O)(OC)OC[C](F)F + [F] (fluorine atom), 127.6

**CP(C)C=C=CCC(N)=O**

C-P: C[P]C + [CH]=C=CCC(N)=O, 65.4
C-P: [CH3] (methyl radical) + C[P]C=C=CCC(N)=O, 71.3
C-C: [CH2]C=C=CP(C)C + N[C]=O, 74.9
C-C: [CH]=C=CP(C)C + [CH2]C(N)=O, 75.5
C-H: CP(C)C=C=C[CH]C(N)=O + [H] (hydrogen atom), 83.2
C-H: CP(C)[C]=C=CCC(N)=O + [H] (hydrogen atom), 85.4
C-H: CP(C)C=C=[C]CC(N)=O + [H] (hydrogen atom), 86.4
C-H: [CH2]P(C)C=C=CCC(N)=O + [H] (hydrogen atom), 97.5
C-N: CP(C)C=C=CC[C]=O + [NH2] (amino radical), 99.5
N-H: CP(C)C=C=CCC([NH])=O + [H] (hydrogen atom), 114.4

**CC(=O)CNCC=O**

C-C: [CH2]NCC(C)=O + [CH]=O (formyl radical), 75.0
C-H: CC(=O)CN[CH]C=O + [H] (hydrogen atom), 75.2
C-N: CC(=O)C[NH] + [CH2]C=O, 75.2
C-C: C[C]=O (acetyl radical) + [CH2]NCC=O, 75.5
C-N: [CH2]C(C)=O + [NH]CC=O, 77.1
C-H: CC(=O)[CH]NCC=O + [H] (hydrogen atom), 77.2
C-C: [CH3] (methyl radical) + O=[C]CNCC=O, 84.0
C-H: CC(=O)CNC[C]=O + [H] (hydrogen atom), 88.2
C-H: [CH2]C(=O)CNCC=O + [H] (hydrogen atom), 96.6
N-H: CC(=O)C[N]CC=O + [H] (hydrogen atom), 97.0

**CN(C)c1cc(=O)[nH]c(=O)[nH]1**

C-N: [CH3] (methyl radical) + C[N]c1cc(=O)[nH]c(=O)[nH]1, 70.6
C-H: [CH2]N(C)c1cc(=O)[nH]c(=O)[nH]1 + [H] (hydrogen atom), 93.1
C-N: C[N]C + O=c1c[c][nH]c(=O)[nH]1, 100.4
N-H: CN(C)C1=CC(=O)[N]C(=O)N1 + [H] (hydrogen atom), 118.2
C-H: CN(C)c1[c]c(=O)[nH]c(=O)[nH]1 + [H] (hydrogen atom), 118.8

**CS(=O)C(CBr)CC=O**

C-S: C[S]=O + O=CC[CH]CBr, 50.1
C-S: [CH3] (methyl radical) + O=CCC(CBr)[S]=O, 54.5
C-Br: [CH2]C(CC=O)S(C)=O + [Br] (bromine atom), 68.8
C-C: CS(=O)[CH]CBr + [CH2]C=O, 79.2
C-C: [CH2]C(CBr)S(C)=O + [CH]=O (formyl radical), 82.1
C-C: CS(=O)[CH]CC=O + [CH2]Br, 87.2
C-H: CS(=O)C([CH]C=O)CBr + [H] (hydrogen atom), 90.2
C-H: CS(=O)C(CBr)C[C]=O + [H] (hydrogen atom), 90.5
C-H: CS(=O)[C](CBr)CC=O + [H] (hydrogen atom), 93.9
C-H: CS(=O)C([CH]Br)CC=O + [H] (hydrogen atom), 97.2
C-H: [CH2]S(=O)C(CBr)CC=O + [H] (hydrogen atom), 100.8